# Proton affinities, computed (gas phase, 298.15 K, machine-learned potential, ±0.5 kcal/mol)

## CC(=O)OC1CCC(=O)C(C(=O)O)C1

ion formed: atom; proton affinity (kcal/mol)
- CC(=O)OC1CCC(=[OH+])C(C(=O)O)C1: O; 203.3
- CC(=[OH+])OC1CCC(=O)C(C(=O)O)C1: O; 201.8
- CC(=O)[OH+]C1CCC(=O)C(C(=O)O)C1: O; 178.5

## CC(=O)NCCCCCCl

- CC(=[OH+])NCCCCCCl: O; 217.3